Conformers (computed, gas phase, atoms numbered as in the SMILES, hydrogens last, ±0.4 kJ/mol)

**CN(C)CC(=O)N(C)CC=O**

| conformer | shape | energy above the lowest (kJ/mol) |
| --- | --- | --- |
| 1 | C1-N2-C4-C5 -65°; N2-C4-C5-O6 122°; C4-C5-N7-C8 174°; C5-N7-C9-C10 83°; N7-C9-C10-O11 25° | 0.00 |
| 2 | C1-N2-C4-C5 176°; N2-C4-C5-O6 118°; C4-C5-N7-C8 -15°; C5-N7-C9-C10 82°; N7-C9-C10-O11 3° | 2.08 |
| 3 | C1-N2-C4-C5 178°; N2-C4-C5-O6 116°; C4-C5-N7-C8 10°; C5-N7-C9-C10 -82°; N7-C9-C10-O11 -1° | 2.28 |
| 4 | C1-N2-C4-C5 -176°; N2-C4-C5-O6 -119°; C4-C5-N7-C8 173°; C5-N7-C9-C10 81°; N7-C9-C10-O11 -9° | 3.62 |
| 5 | C1-N2-C4-C5 -176°; N2-C4-C5-O6 -116°; C4-C5-N7-C8 177°; C5-N7-C9-C10 88°; N7-C9-C10-O11 164° | 8.27 |

**CN(C)CC(=O)N(C)CCC(=O)O**

| conformer | shape | energy above the lowest (kJ/mol) |
| --- | --- | --- |
| 1 | C1-N2-C4-C5 -63°; N2-C4-C5-O6 113°; C4-C5-N7-C8 5°; C5-N7-C9-C10 75°; N7-C9-C10-C11 69° | 0.00 |
| 2 | C1-N2-C4-C5 173°; N2-C4-C5-O6 114°; C4-C5-N7-C8 178°; C5-N7-C9-C10 101°; N7-C9-C10-C11 -178° | 2.44 |
| 3 | C1-N2-C4-C5 175°; N2-C4-C5-O6 118°; C4-C5-N7-C8 176°; C5-N7-C9-C10 -114°; N7-C9-C10-C11 66° | 2.54 |
| 4 | C1-N2-C4-C5 175°; N2-C4-C5-O6 116°; C4-C5-N7-C8 -13°; C5-N7-C9-C10 93°; N7-C9-C10-C11 -55° | 2.58 |
| 5 | C1-N2-C4-C5 -177°; N2-C4-C5-O6 -119°; C4-C5-N7-C8 12°; C5-N7-C9-C10 -78°; N7-C9-C10-C11 -175° | 4.48 |

**CN(C)CC(=O)N(C)CCc1ccccc1**

| conformer | shape | energy above the lowest (kJ/mol) |
| --- | --- | --- |
| 1 | C1-N2-C4-C5 -66°; N2-C4-C5-O6 108°; C4-C5-N7-C8 -1°; C5-N7-C9-C10 -84°; N7-C9-C10-C11 -61° | 0.00 |
| 2 | C1-N2-C4-C5 174°; N2-C4-C5-O6 113°; C4-C5-N7-C8 178°; C5-N7-C9-C10 101°; N7-C9-C10-C11 -175° | 0.91 |
| 3 | C1-N2-C4-C5 178°; N2-C4-C5-O6 118°; C4-C5-N7-C8 -11°; C5-N7-C9-C10 81°; N7-C9-C10-C11 -178° | 4.09 |
| 4 | C1-N2-C4-C5 178°; N2-C4-C5-O6 112°; C4-C5-N7-C8 1°; C5-N7-C9-C10 -83°; N7-C9-C10-C11 178° | 4.13 |
| 5 | C1-N2-C4-C5 -67°; N2-C4-C5-O6 5°; C4-C5-N7-C8 6°; C5-N7-C9-C10 -70°; N7-C9-C10-C11 -49° | 5.72 |

**CN(C)CC(=O)N(C)CN(C)C**

| conformer | shape | energy above the lowest (kJ/mol) |
| --- | --- | --- |
| 1 | C1-N2-C4-C5 66°; N2-C4-C5-O6 -105°; C4-C5-N7-C8 -176°; C5-N7-C9-N10 79°; N7-C9-N10-C11 63° | 0.00 |
| 2 | C1-N2-C4-C5 -69°; N2-C4-C5-O6 111°; C4-C5-N7-C8 5°; C5-N7-C9-N10 -113°; N7-C9-N10-C11 -171° | 1.17 |
| 3 | C1-N2-C4-C5 66°; N2-C4-C5-O6 -110°; C4-C5-N7-C8 9°; C5-N7-C9-N10 98°; N7-C9-N10-C11 -66° | 1.49 |
| 4 | C1-N2-C4-C5 -62°; N2-C4-C5-O6 114°; C4-C5-N7-C8 173°; C5-N7-C9-N10 -101°; N7-C9-N10-C11 65° | 3.41 |
| 5 | C1-N2-C4-C5 -65°; N2-C4-C5-O6 113°; C4-C5-N7-C8 7°; C5-N7-C9-N10 97°; N7-C9-N10-C11 61° | 4.20 |